Reaction thermochemistry (computed, isolated molecules, 298.15 K, ±0.02 to 0.05 eV):

reaction	type	reaction enthalpy (eV)	Gibbs energy of reaction (eV)
SN1CCC(Cc2ccc(Cl)cc2)C1 + hydrogen chloride, Cl -> SN1CCC(Cc2ccccc2)C1 + chlorine, ClCl	reverse of the chlorination of the aromatic ring	1.278	1.251
O=[N+]([O-])c1cccc(CC2CCN(S)C2)c1 + water, O -> SN1CCC(Cc2ccccc2)C1 + nitric acid, O[N+](=O)[O-]	reverse of the nitration of the aromatic ring with nitric acid	1.341	1.268
Cc1cocc1CC(O)(C#N)c1nnc(O)c2cccnc12 -> Cc1cocc1CC(=O)c1nnc(O)c2cccnc12 + hydrogen cyanide, C#N	reverse of the addition of hydrogen cyanide to the carbonyl group	0.637	0.124
O=C(Cc1cocc1CCl)c1nnc(O)c2cccnc12 + hydrogen chloride, Cl -> Cc1cocc1CC(=O)c1nnc(O)c2cccnc12 + chlorine, ClCl	reverse of the chlorination of a saturated carbon	1.185	1.144
acetic acid, CC(=O)O + NC(CO)C(=O)NCO -> CC(=O)OCNC(=O)C(N)CO + water, O	reverse of the hydrolysis of the C(=O)-O bond	-0.023	0.032
CC(=O)OCN + NC(CO)C(=O)O -> CC(=O)OCNC(=O)C(N)CO + water, O	reverse of the hydrolysis of the C(=O)-N bond	-0.220	-0.138
C#CC1(Cl)CCN(OC)C(=O)C1 + hydrogen chloride, Cl -> C#CC1CCN(OC)C(=O)C1 + chlorine, ClCl	reverse of the chlorination of a saturated carbon	1.227	1.191
C#CC1CCN(OC)C(=O)C1Cl + hydrogen chloride, Cl -> C#CC1CCN(OC)C(=O)C1 + chlorine, ClCl	reverse of the chlorination of a saturated carbon	1.116	1.087
CC(=O)OCc1ccc(N)cc1 + 2 water, O -> CC(=O)OCc1ccc([N+](=O)[O-])cc1 + 3 hydrogen, [H][H]	reverse of the reduction of the nitro group with hydrogen	4.764	4.630
CC(=O)OCc1ccc([N+](=O)[O-])c([N+](=O)[O-])c1 + water, O -> CC(=O)OCc1ccc([N+](=O)[O-])cc1 + nitric acid, O[N+](=O)[O-]	reverse of the nitration of the aromatic ring with nitric acid	0.828	0.753
CNCCCCO -> CN=CCCCO + hydrogen, [H][H]	reverse of the hydrogenation of the C=N bond	0.888	0.490
C=CCC=NC + water, O -> CN=CCCCO	reverse of the loss of water	-0.478	0.042